## Conformers (computed, isolated molecules, atoms numbered as in the SMILES, hydrogens last, ±0.004 eV)

### Nc1cccc(/C=C/CS)c1

| conformer | shape | ΔE (eV) |
| --- | --- | --- |
| 1 | H12-N1-C2-C3 -157°; C5-C6-C7-C8 -166°; C7-C8-C9-S10 117°; C8-C9-S10-H21 -56° | 0.000 |
| 2 | H12-N1-C2-C3 27°; C5-C6-C7-C8 14°; C7-C8-C9-S10 117°; C8-C9-S10-H21 -57° | 0.005 |

### Nc1cccc(/C=C\CS)c1

| conformer | shape | ΔE (eV) |
| --- | --- | --- |
| 1 | H12-N1-C2-C3 -158°; C5-C6-C7-C8 -145°; C7-C8-C9-S10 -109°; C8-C9-S10-H21 45° | 0.000 |
| 2 | H12-N1-C2-C3 -29°; C5-C6-C7-C8 -143°; C7-C8-C9-S10 -104°; C8-C9-S10-H21 -171° | 0.003 |
| 3 | H12-N1-C2-C3 156°; C5-C6-C7-C8 -39°; C7-C8-C9-S10 111°; C8-C9-S10-H21 -51° | 0.006 |
| 4 | H12-N1-C2-C3 -29°; C5-C6-C7-C8 -140°; C7-C8-C9-S10 -102°; C8-C9-S10-H21 -53° | 0.009 |
| 5 | H12-N1-C2-C3 -157°; C5-C6-C7-C8 -43°; C7-C8-C9-S10 104°; C8-C9-S10-H21 53° | 0.028 |

### O=C(O)C/C=C\c1cccc(Cl)c1

| conformer | shape | ΔE (eV) |
| --- | --- | --- |
| 1 | O1-C2-O3-H14 -1°; O1-C2-C4-C5 101°; C2-C4-C5-C6 -106°; C5-C6-C7-C8 40° | 0.000 |
| 2 | O1-C2-O3-H14 1°; O1-C2-C4-C5 22°; C2-C4-C5-C6 -103°; C5-C6-C7-C8 -135° | 0.026 |
| 3 | O1-C2-O3-H14 -1°; O1-C2-C4-C5 92°; C2-C4-C5-C6 116°; C5-C6-C7-C8 138° | 0.032 |
| 4 | O1-C2-O3-H14 1°; O1-C2-C4-C5 -82°; C2-C4-C5-C6 -115°; C5-C6-C7-C8 43° | 0.036 |